Calculated isomers (isolated molecules, 298.15 K, from a machine-learned potential, ±0.02 eV)

C7H14O4

| isomer | enthalpy above the lowest of these (eV) |
| --- | --- |
| COCCOCOC[C@H]1CO1 | 2.688 |
| COCCOCOCC(C)=O | 1.399 |
| CCCOCOCOC(C)=O | 0.264 |
| CCCOCOCCC(=O)O | 0.000 |

C7H12O3S

| isomer | enthalpy above the lowest of these (eV) |
| --- | --- |
| CS(=O)(=O)C1=C[C@H](CCO)C1 | 0.357 |
| CS(=O)(=O)[C@H]1C=C(CCO)C1 | 0.000 |